# Reaction energies (calculated, isolated molecules, 298.15 K, ±0.4 to 0.9 kcal/mol)

| reaction | type | ΔH (kcal/mol) |
| --- | --- | --- |
| Cc1ccc(C=NO)nn1 + water (O) -> Cc1ccc(C=O)nn1 + hydroxylamine (NO) | reverse of the oxime formation | 13.8 |
| Cc1ccc(C(O)C#N)nn1 -> Cc1ccc(C=O)nn1 + hydrogen cyanide (C#N) | reverse of the addition of hydrogen cyanide to the carbonyl group | 11.9 |
| Cc1nnc(C=O)cc1[N+](=O)[O-] + water (O) -> Cc1ccc(C=O)nn1 + nitric acid (O[N+](=O)[O-]) | reverse of the nitration of the aromatic ring with nitric acid | 23.1 |
| Cc1nnc(C=O)cc1Cl + hydrogen chloride (Cl) -> Cc1ccc(C=O)nn1 + chlorine (ClCl) | reverse of the chlorination of the aromatic ring | 28.6 |
| O=C(OCF)c1cc(Cl)cc(C2CC2)c1 + hydrogen chloride (Cl) -> O=C(OCF)c1cccc(C2CC2)c1 + chlorine (ClCl) | reverse of the chlorination of the aromatic ring | 30.1 |
| O=C(O)c1cccc(C2CC2)c1 + OCF -> O=C(OCF)c1cccc(C2CC2)c1 + water (O) | reverse of the hydrolysis of the C(=O)-O bond | 1.3 |
| O=C(OCF)c1ccc([N+](=O)[O-])c(C2CC2)c1 + water (O) -> O=C(OCF)c1cccc(C2CC2)c1 + nitric acid (O[N+](=O)[O-]) | reverse of the nitration of the aromatic ring with nitric acid | 27.2 |
| CC(C)c1cccc(C(=O)OCF)c1 -> O=C(OCF)c1cccc(C2CC2)c1 + hydrogen ([H][H]) | reverse of the opening of the three-membered ring with hydrogen | 37.6 |
| C=CC(O)(Cl)CO + hydrogen chloride (Cl) -> C=CC(O)CO + chlorine (ClCl) | reverse of the chlorination of a saturated carbon | 34.3 |
| CC(Cl)C(O)CO -> C=CC(O)CO + hydrogen chloride (Cl) | reverse of the addition of hydrogen chloride to the C=C bond | 18.3 |
| C=CC(O)C=O + hydrogen ([H][H]) -> C=CC(O)CO | reverse of the loss of hydrogen from the alcohol | -18.4 |
| OCC(O)CCCl -> C=CC(O)CO + hydrogen chloride (Cl) | reverse of the addition of hydrogen chloride to the C=C bond | 15.8 |